Conformers (computed, isolated molecules, atoms numbered as in the SMILES, hydrogens last, ±0.004 eV)

**O=C(N[C@@H]1Nc2scnc21)c1ccccc1**

conformer: shape | energy above the lowest (eV)
1: O1-C2-N3-C4 -6°; C2-N3-C4-N5 -83°; O1-C2-C11-C12 21° | 0.000
2: O1-C2-N3-C4 -6°; C2-N3-C4-N5 -95°; O1-C2-C11-C12 157° | 0.026
3: O1-C2-N3-C4 2°; C2-N3-C4-N5 -96°; O1-C2-C11-C12 166° | 0.056
4: O1-C2-N3-C4 -162°; C2-N3-C4-N5 -108°; O1-C2-C11-C12 43° | 0.182

**O=C(N[C@@H]1O[C@H]2CC[C@H]21)c1ccccc1**

1: O1-C2-N3-C4 -5°; C2-N3-C4-O5 -173°; O1-C2-C10-C11 -161° | 0.000
2: O1-C2-N3-C4 -3°; C2-N3-C4-O5 -155°; O1-C2-C10-C11 160° | 0.002
3: O1-C2-N3-C4 11°; C2-N3-C4-O5 61°; O1-C2-C10-C11 25° | 0.021
4: O1-C2-N3-C4 -170°; C2-N3-C4-O5 -100°; O1-C2-C10-C11 -138° | 0.062
5: O1-C2-N3-C4 -173°; C2-N3-C4-O5 -98°; O1-C2-C10-C11 -138° | 0.062

**O=C(N[C@@H]1O[C@@H]2CCCC[C@@H]2S1)N[C@H]1COCc2n[nH]nc21**

1: O1-C2-N3-C4 180°; C2-N3-C4-O5 -67°; O1-C2-N13-C14 -8°; C2-N13-C14-C15 77°; O5 on C6 axial; S12 on C11 equatorial; hydrogen bond N13-H···O5 2.25 Å | 0.000
2: O1-C2-N3-C4 -13°; C2-N3-C4-O5 -85°; O1-C2-N13-C14 -11°; C2-N13-C14-C15 79°; O5 on C6 axial; S12 on C11 equatorial | 0.006
3: O1-C2-N3-C4 151°; C2-N3-C4-O5 59°; O1-C2-N13-C14 7°; C2-N13-C14-C15 69°; O5 on C6 axial; S12 on C11 equatorial; hydrogen bond N13-H···O5 2.06 Å | 0.022
4: O1-C2-N3-C4 -140°; C2-N3-C4-O5 43°; O1-C2-N13-C14 11°; C2-N13-C14-C15 71° | 0.092
5: O1-C2-N3-C4 -12°; C2-N3-C4-O5 -85°; O1-C2-N13-C14 -14°; C2-N13-C14-C15 79°; O5 on C6 equatorial; S12 on C11 axial | 0.108

**O=C(N[C@@H]1O[C@H]2CCCC[C@@H]2S1)N[C@@H]1COCc2n[nH]nc21**

1: O1-C2-N3-C4 -162°; C2-N3-C4-O5 -74°; O1-C2-N13-C14 -7°; C2-N13-C14-C15 -75°; O5 on C6 equatorial; S12 on C11 equatorial; hydrogen bond N13-H···O5 2.18 Å | 0.000
2: O1-C2-N3-C4 -9°; C2-N3-C4-O5 -81°; O1-C2-N13-C14 -11°; C2-N13-C14-C15 -74°; O5 on C6 equatorial; S12 on C11 equatorial | 0.090
3: O1-C2-N3-C4 -8°; C2-N3-C4-O5 -85°; O1-C2-N13-C14 150°; C2-N13-C14-C15 85°; O5 on C6 equatorial; S12 on C11 equatorial; hydrogen bond N3-H···O16 1.94 Å | 0.092
4: O1-C2-N3-C4 1°; C2-N3-C4-O5 -108°; O1-C2-N13-C14 160°; C2-N13-C14-C15 -156°; O5 on C6 equatorial; S12 on C11 equatorial; hydrogen bond N3-H···N21 2.15 Å | 0.135

**O=C(N[C@@H]1O[C@H]2CCCC[C@@H]2S1)N[C@H]1COCc2n[nH]nc21**

1: O1-C2-N3-C4 -160°; C2-N3-C4-O5 -74°; O1-C2-N13-C14 -7°; C2-N13-C14-C15 80°; O5 on C6 equatorial; S12 on C11 equatorial; hydrogen bond N13-H···O5 2.17 Å | 0.000
2: O1-C2-N3-C4 -11°; C2-N3-C4-O5 -81°; O1-C2-N13-C14 -13°; C2-N13-C14-C15 79°; O5 on C6 equatorial; S12 on C11 equatorial | 0.068
3: O1-C2-N3-C4 -11°; C2-N3-C4-O5 -80°; O1-C2-N13-C14 -10°; C2-N13-C14-C15 80°; O5 on C6 equatorial; S12 on C11 equatorial | 0.082

**O=C(N[C@@H]1O[C@@H]2CSCC[C@@H]2C[C@H]1NO)c1ccc[nH]1**

1: O1-C2-N3-C4 -14°; C2-N3-C4-O5 -91°; C12-C13-N14-O15 68°; C13-N14-O15-H35 -127°; O1-C2-C16-C17 -178°; N3 on C4 equatorial; C7 on C6 equatorial; C10 on C11 axial; N14 on C13 equatorial; O5 on C6 axial; C12 on C11 equatorial | 0.000
2: O1-C2-N3-C4 12°; C2-N3-C4-O5 64°; C12-C13-N14-O15 -151°; C13-N14-O15-H35 -106°; O1-C2-C16-C17 177°; N3 on C4 equatorial; C7 on C6 equatorial; C10 on C11 axial; N14 on C13 equatorial; O5 on C6 axial; C12 on C11 equatorial | 0.133
3: O1-C2-N3-C4 -154°; C2-N3-C4-O5 -100°; C12-C13-N14-O15 70°; C13-N14-O15-H35 -128°; O1-C2-C16-C17 23°; N3 on C4 equatorial; C7 on C6 equatorial; C10 on C11 axial; N14 on C13 equatorial; O5 on C6 axial; C12 on C11 equatorial; hydrogen bond N20-H···O5 2.00 Å | 0.171
4: O1-C2-N3-C4 -6°; C2-N3-C4-O5 -168°; C12-C13-N14-O15 -73°; C13-N14-O15-H35 131°; O1-C2-C16-C17 -179°; hydrogen bond N14-H···O1 2.17 Å | 0.198
5: O1-C2-N3-C4 18°; C2-N3-C4-O5 81°; C12-C13-N14-O15 -165°; C13-N14-O15-H35 27°; O1-C2-C16-C17 -176°; N3 on C4 equatorial; C7 on C6 equatorial; C10 on C11 axial; N14 on C13 equatorial; O5 on C6 axial; C12 on C11 equatorial; hydrogen bond O15-H···O1 2.03 Å | 0.206